**Enthalpies of homolysis, calculated (isolated molecules, 298.15 K, from a machine-learned potential, ±1.8 kJ/mol)**

**CC1CC1P(C)C**

bond: radicals formed, enthalpy of homolysis (kJ/mol)
- C-H: CC1[CH]C1P(C)C + [H], 454.3
- C-H: C[C]1CC1P(C)C + [H], 441.5
- C-H: CC1C[C]1P(C)C + [H], 423.2
- C-C: [CH3] + CP(C)C1[CH]C1, 412.3
- C-H: [CH2]C1CC1P(C)C + [H], 411.7
- C-H: [CH2]P(C)C1CC1C + [H], 408.1
- C-P: CC1[CH]C1 + C[P]C, 348.2
- C-P: C[P]C1CC1C + [CH3], 312.1

**CC1CC1SCO**

- C-H: CC1[CH]C1SCO + [H], 455.5
- C-H: C[C]1CC1SCO + [H], 442.1
- O-H: CC1CC1SC[O] + [H], 436.7
- C-H: CC1C[C]1SCO + [H], 424.4
- C-C: [CH3] + OCSC1[CH]C1, 413.6
- C-H: [CH2]C1CC1SCO + [H], 413.6
- C-H: CC1CC1S[CH]O + [H], 389.8
- C-O: [CH2]SC1CC1C + [OH], 369.9
- C-S: CC1[CH]C1 + OC[S], 351.0
- C-S: CC1CC1[S] + [CH2]O, 286.5